Computed conformers (isolated molecules, atoms numbered as in the SMILES, hydrogens last, machine-learned potential, ±0.1 kcal/mol)

**C[S@](=O)[C@H]1CCC=C[C@H]1C(=O)O**

conformer: shape | relative energy (kcal/mol)
- 1: C1-S2-C4-C5 172°; C8-C9-C10-O11 -128°; C9-C10-O12-H24 178° | 0.00
- 2: C1-S2-C4-C5 115°; C8-C9-C10-O11 144°; C9-C10-O12-H24 -177° | 0.16
- 3: C1-S2-C4-C5 -30°; C8-C9-C10-O11 92°; C9-C10-O12-H24 178° | 0.76
- 4: C1-S2-C4-C5 71°; C8-C9-C10-O11 39°; C9-C10-O12-H24 -172° | 1.80
- 5: C1-S2-C4-C5 69°; C8-C9-C10-O11 -53°; C9-C10-O12-H24 16°; hydrogen bond O12-H···O3 1.69 Å | 2.46

**C[S@](=O)[C@H]1CCC=C[C@@H]1C(=O)O**

- 1: C1-S2-C4-C5 77°; C8-C9-C10-O11 -109°; C9-C10-O12-H24 -179° | 0.00
- 2: C1-S2-C4-C5 156°; C8-C9-C10-O11 -119°; C9-C10-O12-H24 -179° | 0.70
- 3: C1-S2-C4-C5 -59°; C8-C9-C10-O11 -7°; C9-C10-O12-H24 0°; hydrogen bond O12-H···O3 1.66 Å | 0.94
- 4: C1-S2-C4-C5 -64°; C8-C9-C10-O11 -12°; C9-C10-O12-H24 -2°; hydrogen bond O12-H···O3 1.76 Å | 1.71

**C[S@](=O)[C@@H]1CCC=C[C@H]1C(=O)O**

- 1: C1-S2-C4-C5 -138°; C8-C9-C10-O11 25°; C9-C10-O12-H24 -7°; hydrogen bond O12-H···O3 1.71 Å | 0.00
- 2: C1-S2-C4-C5 -76°; C8-C9-C10-O11 122°; C9-C10-O12-H24 180° | 0.80
- 3: C1-S2-C4-C5 -95°; C8-C9-C10-O11 8°; C9-C10-O12-H24 3°; hydrogen bond O12-H···O3 1.64 Å | 0.80
- 4: C1-S2-C4-C5 -156°; C8-C9-C10-O11 122°; C9-C10-O12-H24 179° | 2.33
- 5: C1-S2-C4-C5 -86°; C8-C9-C10-O11 -83°; C9-C10-O12-H24 -179° | 2.72